Proton affinities, computed (gas phase, 298.15 K, machine-learned potential, ±0.4 kcal/mol)

CC=C=CC#N

ion formed,atom,proton affinity (kcal/mol)
CC=C=CC#[NH+],N,194.3

CC=C=CC(=O)O

ion formed,atom,proton affinity (kcal/mol)
CC=C=CC(O)=[OH+],O,200.2

CC=C=CC(=O)OC

ion formed,atom,proton affinity (kcal/mol)
CC=C=CC(=[OH+])OC,O,206.4
CC=C=CC(=O)[OH+]C,O,184.5